**Tautomeric equilibria (calculated, gas phase, 298.15 K, machine-learned potential, ±3 kJ/mol)**

tautomer A: tautomer B, ΔH (A to B) (kJ/mol), ΔG (A to B) (kJ/mol)
CC(O)=Nc1cccc2ccc(S(C)(=O)=O)cc12: CC(=O)Nc1cccc2ccc(S(C)(=O)=O)cc12, -33.9, -35.7
C=C(O)Nc1cccc2ccc(S(C)(=O)=O)cc12: CC(=O)Nc1cccc2ccc(S(C)(=O)=O)cc12, -98.2, -101.5